A relaxed molecule: calculated positions (bohr); atoms in the order of the SMILES, hydrogens last

C[S@](=O)NC(=S)NB(O)O

C1: at (-2.108, -4.038, -0.770)
S2: at (-0.136, -3.064, -3.350)
O3: at (2.474, -3.361, -2.434)
N4: at (-0.833, 0.063, -3.362)
C5: at (-0.585, 1.756, -1.390)
S6: at (-2.357, 4.349, -1.415)
N7: at (1.148, 1.111, 0.365)
B8: at (1.789, 2.441, 2.701)
O9: at (3.598, 1.256, 4.091)
O10: at (0.714, 4.618, 3.456)
H11: at (-1.772, -6.049, -0.514)
H12: at (-4.070, -3.691, -1.275)
H13: at (-1.581, -3.005, 0.927)
H14: at (-1.996, 0.634, -4.761)
H15: at (2.213, -0.429, -0.072)
H16: at (4.004, 2.188, 5.590)
H17: at (-0.502, 5.219, 2.215)

Double bonds: S2=O3, C5=S6

Angles: C1–S2–O3 105°, C1–S2–N4 99°, O3–S2–N4 108°, S2–N4–C5 128°, N4–C5–S6 118°, N4–C5–N7 115°, S6–C5–N7 127°, C5–N7–B8 128°, N7–B8–O9 113°, N7–B8–O10 124°, O9–B8–O10 122°